**Computed electron affinities of radicals (isolated molecules, 298.15 K, from a machine-learned potential, ±1.9 kJ/mol)**

radical,anion,electron affinity (kJ/mol)
FC(F)C1=NC=C[N]1,FC(F)c1ncc[n-]1,308.1
FC(F)C1=C[N]N=C1,FC(F)c1cn[n-]c1,341.4